Deprotonation enthalpies, computed (gas phase, 298.15 K, ±1.9 kJ/mol):

c1nc2c(o1)CNCC2:

ion formed: atom | deprotonation enthalpy (kJ/mol)
c1nc2c(o1)C[N-]CC2: N | 1598.0

C#CCc1cnco1:

[C-]#CCc1cnco1: C | 1554.9

N#CCC(=S)CCO:

N#C[CH-]C(=S)CCO: C | 1318.9